## Proton affinities (computed, gas phase, 298.15 K, ±0.5 kcal/mol)

### COc1ccncc1

| ion formed | atom | proton affinity (kcal/mol) |
| --- | --- | --- |
| COc1cc[nH+]cc1 | N | 229.7 |
| C[OH+]c1ccncc1 | O | 177.9 |

### CSc1cc(C)ccn1

| ion formed | atom | proton affinity (kcal/mol) |
| --- | --- | --- |
| CSc1cc(C)cc[nH+]1 | N | 227.6 |
| C[SH+]c1cc(C)ccn1 | S | 201.5 |

### CSc1cc(N)ccn1

| ion formed | atom | proton affinity (kcal/mol) |
| --- | --- | --- |
| CSc1cc(N)cc[nH+]1 | N | 234.7 |
| C[SH+]c1cc(N)ccn1 | S | 204.7 |
| CSc1cc([NH3+])ccn1 | N | 202.9 |

### CSc1ccnc(C)c1

| ion formed | atom | proton affinity (kcal/mol) |
| --- | --- | --- |
| CSc1cc[nH+]c(C)c1 | N | 232.4 |

### CSc1ccncc1

| ion formed | atom | proton affinity (kcal/mol) |
| --- | --- | --- |
| CSc1cc[nH+]cc1 | N | 229.0 |
| C[SH+]c1ccncc1 | S | 191.5 |

### Cc1cc(CO)ccn1

| ion formed | atom | proton affinity (kcal/mol) |
| --- | --- | --- |
| Cc1cc(CO)cc[nH+]1 | N | 230.9 |